Proton affinities of C=CCC=CS(C)(=O)=O (calculated, isolated molecules, 298.15 K, ±0.5 kcal/mol):

ion formed,atom,proton affinity (kcal/mol)
C=CCC=CS(C)(=O)=[OH+],O,198.7